Proton affinities of Cc1ccc(CC=Cc2ccc(C#N)cc2)cc1, calculated (isolated molecules, 298.15 K, ±3 kJ/mol)

| ion formed | atom | proton affinity (kJ/mol) |
| --- | --- | --- |
| Cc1ccc(CC=Cc2ccc(C#[NH+])cc2)cc1 | N | 839 |